**Computed conformers (isolated molecules, atoms numbered as in the SMILES, hydrogens last, ±0.1 kcal/mol)**

C=CN1CCN(S)CC1:

{"conformer": "1", "shape": "C1-C2-N3-C4 -143°; C5-N6-S7-H17 -64°", "energy_above_the_lowest_kcal_per_mol": 0.00}
{"conformer": "2", "shape": "C1-C2-N3-C4 -143°; C5-N6-S7-H17 66°", "energy_above_the_lowest_kcal_per_mol": 2.02}
{"conformer": "3", "shape": "C1-C2-N3-C4 -8°; C5-N6-S7-H17 -118°", "energy_above_the_lowest_kcal_per_mol": 2.58}
{"conformer": "4", "shape": "C1-C2-N3-C4 9°; C5-N6-S7-H17 -117°", "energy_above_the_lowest_kcal_per_mol": 3.57}

COC(=O)/C=C/C=C/C=C/OC(C)=O:

{"conformer": "1", "shape": "C1-O2-C3-O4 0°; O2-C3-C5-C6 -180°; C5-C6-C7-C8 -180°; C7-C8-C9-C10 -180°; C9-C10-O11-C12 -180°", "energy_above_the_lowest_kcal_per_mol": 0.00}
{"conformer": "2", "shape": "C1-O2-C3-O4 0°; O2-C3-C5-C6 0°; C5-C6-C7-C8 180°; C7-C8-C9-C10 179°; C9-C10-O11-C12 178°", "energy_above_the_lowest_kcal_per_mol": 0.63}
{"conformer": "3", "shape": "C1-O2-C3-O4 0°; O2-C3-C5-C6 -180°; C5-C6-C7-C8 180°; C7-C8-C9-C10 -180°; C9-C10-O11-C12 0°", "energy_above_the_lowest_kcal_per_mol": 3.20}
{"conformer": "4", "shape": "C1-O2-C3-O4 0°; O2-C3-C5-C6 180°; C5-C6-C7-C8 179°; C7-C8-C9-C10 26°; C9-C10-O11-C12 -180°", "energy_above_the_lowest_kcal_per_mol": 3.20}
{"conformer": "5", "shape": "C1-O2-C3-O4 0°; O2-C3-C5-C6 1°; C5-C6-C7-C8 -179°; C7-C8-C9-C10 -179°; C9-C10-O11-C12 7°", "energy_above_the_lowest_kcal_per_mol": 3.91}

COC(=O)/C=C/C=C/C=C\OC(C)=O:

{"conformer": "1", "shape": "C1-O2-C3-O4 0°; O2-C3-C5-C6 -180°; C5-C6-C7-C8 180°; C7-C8-C9-C10 180°; C9-C10-O11-C12 180°", "energy_above_the_lowest_kcal_per_mol": 0.00}
{"conformer": "2", "shape": "C1-O2-C3-O4 0°; O2-C3-C5-C6 0°; C5-C6-C7-C8 -180°; C7-C8-C9-C10 180°; C9-C10-O11-C12 179°", "energy_above_the_lowest_kcal_per_mol": 0.69}
{"conformer": "3", "shape": "C1-O2-C3-O4 0°; O2-C3-C5-C6 -180°; C5-C6-C7-C8 -180°; C7-C8-C9-C10 -1°; C9-C10-O11-C12 179°", "energy_above_the_lowest_kcal_per_mol": 2.50}
{"conformer": "4", "shape": "C1-O2-C3-O4 0°; O2-C3-C5-C6 180°; C5-C6-C7-C8 21°; C7-C8-C9-C10 -180°; C9-C10-O11-C12 179°", "energy_above_the_lowest_kcal_per_mol": 3.23}

COC(=O)/C=C/C=C\C=C\OC(C)=O:

{"conformer": "1", "shape": "C1-O2-C3-O4 0°; O2-C3-C5-C6 180°; C5-C6-C7-C8 180°; C7-C8-C9-C10 180°; C9-C10-O11-C12 180°", "energy_above_the_lowest_kcal_per_mol": 0.00}
{"conformer": "2", "shape": "C1-O2-C3-O4 0°; O2-C3-C5-C6 0°; C5-C6-C7-C8 -180°; C7-C8-C9-C10 -180°; C9-C10-O11-C12 -180°", "energy_above_the_lowest_kcal_per_mol": 0.75}
{"conformer": "3", "shape": "C1-O2-C3-O4 0°; O2-C3-C5-C6 179°; C5-C6-C7-C8 173°; C7-C8-C9-C10 -41°; C9-C10-O11-C12 172°", "energy_above_the_lowest_kcal_per_mol": 3.56}
{"conformer": "4", "shape": "C1-O2-C3-O4 0°; O2-C3-C5-C6 179°; C5-C6-C7-C8 173°; C7-C8-C9-C10 -41°; C9-C10-O11-C12 170°", "energy_above_the_lowest_kcal_per_mol": 3.56}
{"conformer": "5", "shape": "C1-O2-C3-O4 0°; O2-C3-C5-C6 0°; C5-C6-C7-C8 -180°; C7-C8-C9-C10 -180°; C9-C10-O11-C12 -1°", "energy_above_the_lowest_kcal_per_mol": 3.90}

OB(O)[C@@H]1N[C@@H]1O:

{"conformer": "1", "shape": "H8-O1-B2-O3 179°; O1-B2-O3-H9 2°; O1-B2-C4-N5 1°; N5-C6-O7-H13 69°; hydrogen bond O1-H···N5 2.27 Å", "energy_above_the_lowest_kcal_per_mol": 0.00}
{"conformer": "2", "shape": "H8-O1-B2-O3 0°; O1-B2-O3-H9 -175°; O1-B2-C4-N5 -124°; N5-C6-O7-H13 63°; hydrogen bond O3-H···O7 1.96 Å", "energy_above_the_lowest_kcal_per_mol": 0.18}
{"conformer": "3", "shape": "H8-O1-B2-O3 -180°; O1-B2-O3-H9 -179°; O1-B2-C4-N5 7°; N5-C6-O7-H13 -148°; hydrogen bond O1-H···N5 2.28 Å", "energy_above_the_lowest_kcal_per_mol": 3.63}
{"conformer": "4", "shape": "H8-O1-B2-O3 178°; O1-B2-O3-H9 -3°; O1-B2-C4-N5 -179°; N5-C6-O7-H13 81°", "energy_above_the_lowest_kcal_per_mol": 3.78}

C/N=C(/CC(C)=O)Cc1ccc(C(F)(F)F)cc1:

{"conformer": "1", "shape": "N2-C3-C4-C5 116°; C3-C4-C5-C6 170°; N2-C3-C8-C9 157°; C3-C8-C9-C10 103°; C11-C12-C13-F14 148°", "energy_above_the_lowest_kcal_per_mol": 0.00}
{"conformer": "2", "shape": "N2-C3-C4-C5 -117°; C3-C4-C5-C6 -168°; N2-C3-C8-C9 -157°; C3-C8-C9-C10 74°; C11-C12-C13-F14 144°", "energy_above_the_lowest_kcal_per_mol": 0.01}
{"conformer": "3", "shape": "N2-C3-C4-C5 103°; C3-C4-C5-C6 -94°; N2-C3-C8-C9 121°; C3-C8-C9-C10 105°; C11-C12-C13-F14 91°", "energy_above_the_lowest_kcal_per_mol": 0.39}